Relaxed molecules: calculated positions (Å); atoms in the order of the SMILES, hydrogens last

CC(=O)CCN=[N+]=[N-]

15
CC(=O)CCN=[N+]=[N-]
C -0.903 -1.772 -1.152
C -0.466 -0.820 -0.072
O -1.144 -0.597 0.907
C 0.878 -0.147 -0.266
C 1.102 0.995 0.705
N 0.231 2.135 0.364
N -0.724 2.305 1.128
N -1.627 2.575 1.755
H -1.782 -2.321 -0.831
H -1.136 -1.202 -2.052
H -0.097 -2.461 -1.406
H 1.651 -0.912 -0.135
H 0.962 0.206 -1.294
H 2.126 1.352 0.623
H 0.925 0.663 1.727

Bonds of each atom but hydrogen, with their lengths:
C1: C2 1.505, H9 1.085, H10 1.090, H11 1.090
C2: C1 1.505, O3 1.212, C4 1.516
O3: C2 1.212
C4: C2 1.516, C5 1.516, H12 1.095, H13 1.090
C5: C4 1.516, N6 1.475, H14 1.088, H15 1.089
N6: C5 1.475, N7 1.235
N7: N6 1.235, N8 1.132
N8: N7 1.132

Angles: C1–C2–O3 122°, C1–C2–C4 117°, O3–C2–C4 121°, C2–C4–C5 113°, C4–C5–N6 110°, C5–N6–N7 115°, N6–N7–N8 173°

C=CC(=C)C(=O)OC

16
C=CC(=C)C(=O)OC
C 0.585 2.064 -1.663
C -0.530 1.717 -1.009
C -0.733 0.577 -0.111
C -1.941 0.360 0.435
C 0.400 -0.335 0.225
O 1.565 -0.097 0.027
O -0.019 -1.478 0.797
C 1.038 -2.363 1.178
H 0.573 2.930 -2.309
H 1.504 1.512 -1.560
H -1.420 2.320 -1.148
H -2.762 1.026 0.217
H -2.119 -0.472 1.097
H 1.700 -1.877 1.889
H 0.549 -3.218 1.630
H 1.612 -2.664 0.306

Bonds of each atom but hydrogen, with their lengths:
C1: C2 1.338, H9 1.080, H10 1.077
C2: C1 1.338, C3 1.465, H11 1.084
C3: C2 1.465, C4 1.343, C5 1.493
C4: C3 1.343, H12 1.079, H13 1.078
C5: C3 1.493, O6 1.205, O7 1.345
O6: C5 1.205
O7: C5 1.345, C8 1.430
C8: O7 1.430, H14 1.086, H15 1.084, H16 1.086

Angles: C1–C2–C3 128°, C2–C3–C4 120°, C2–C3–C5 121°, C4–C3–C5 119°, C3–C5–O6 125°, C3–C5–O7 112°, O6–C5–O7 123°, C5–O7–C8 114°